Proton affinities (computed, gas phase, 298.15 K, ±0.5 kcal/mol)

CCC(C)(CS(N)(=O)=O)c1nccnn1

ion formed                       atom  proton affinity (kcal/mol)
CCC(C)(CS(N)(=O)=O)c1nccn[nH+]1  N     223.7
CCC(C)(CS(N)(=O)=O)c1ncc[nH+]n1  N     216.4
CCC(C)(CS(N)(=O)=O)c1nncc[nH+]1  N     216.1

CCC(C)(S)c1nnoc1Br

ion formed               atom  proton affinity (kcal/mol)
CCC(C)(S)c1[nH+]noc1Br   N     197.0
CCC(C)([SH2+])c1nnoc1Br  S     192.1
CCC(C)(S)c1n[nH+]oc1Br   N     190.3

CCC(C)c1nnns1

ion formed         atom  proton affinity (kcal/mol)
CCC(C)c1[nH+]nns1  N     206.4
CCC(C)c1n[nH+]ns1  N     203.9
CCC(C)c1nn[nH+]s1  N     196.7

CCC(C)n1ncnn1

ion formed         atom  proton affinity (kcal/mol)
CCC(C)n1nc[nH+]n1  N     211.1
CCC(C)n1ncn[nH+]1  N     198.0
CCC(C)n1nnc[nH+]1  N     196.5